Conformers (calculated, isolated molecules, atoms numbered as in the SMILES, hydrogens last, machine-learned potential, ±0.004 eV):

**CO/C(Cc1ccc(N)cc1)=N/CC(C)C**

conformer,shape,relative energy (eV)
1,C1-O2-C3-C4 -178°; O2-C3-C4-C5 102°; C3-C4-C5-C6 -53°; C7-C8-N9-H24 -156°; C3-N12-C13-C14 127°,0.000
2,C1-O2-C3-C4 -178°; O2-C3-C4-C5 107°; C3-C4-C5-C6 124°; C7-C8-N9-H24 156°; C3-N12-C13-C14 105°,0.011
3,C1-O2-C3-C4 -177°; O2-C3-C4-C5 101°; C3-C4-C5-C6 126°; C7-C8-N9-H24 27°; C3-N12-C13-C14 128°,0.021
4,C1-O2-C3-C4 176°; O2-C3-C4-C5 -94°; C3-C4-C5-C6 -106°; C7-C8-N9-H24 27°; C3-N12-C13-C14 148°,0.045

**CO/C(Cc1ccc(N)cc1)=N\CC(C)C**

conformer,shape,relative energy (eV)
1,C1-O2-C3-C4 7°; O2-C3-C4-C5 73°; C3-C4-C5-C6 -139°; C7-C8-N9-H24 -157°; C3-N12-C13-C14 -174°,0.000
2,C1-O2-C3-C4 -8°; O2-C3-C4-C5 -74°; C3-C4-C5-C6 138°; C7-C8-N9-H24 157°; C3-N12-C13-C14 171°,0.000
3,C1-O2-C3-C4 11°; O2-C3-C4-C5 71°; C3-C4-C5-C6 38°; C7-C8-N9-H24 27°; C3-N12-C13-C14 179°,0.002
4,C1-O2-C3-C4 12°; O2-C3-C4-C5 71°; C3-C4-C5-C6 42°; C7-C8-N9-H24 27°; C3-N12-C13-C14 108°,0.031
5,C1-O2-C3-C4 8°; O2-C3-C4-C5 74°; C3-C4-C5-C6 46°; C7-C8-N9-H24 -27°; C3-N12-C13-C14 87°,0.041

**CO/C(Cc1ccc(N)cc1)=N\CC1CCC1**

conformer,shape,relative energy (eV)
1,C1-O2-C3-C4 9°; O2-C3-C4-C5 73°; C3-C4-C5-C6 -139°; C7-C8-N9-H25 -27°; C3-N12-C13-C14 -178°,0.000
2,C1-O2-C3-C4 8°; O2-C3-C4-C5 72°; C3-C4-C5-C6 40°; C7-C8-N9-H25 -156°; C3-N12-C13-C14 -179°,0.004
3,C1-O2-C3-C4 8°; O2-C3-C4-C5 75°; C3-C4-C5-C6 45°; C7-C8-N9-H25 -156°; C3-N12-C13-C14 -172°,0.005
4,C1-O2-C3-C4 12°; O2-C3-C4-C5 70°; C3-C4-C5-C6 38°; C7-C8-N9-H25 -27°; C3-N12-C13-C14 172°,0.025
5,C1-O2-C3-C4 8°; O2-C3-C4-C5 74°; C3-C4-C5-C6 44°; C7-C8-N9-H25 27°; C3-N12-C13-C14 -178°,0.036

**CO/C(Cc1ccc(N)cc1)=N/CCl**

conformer,shape,relative energy (eV)
1,C1-O2-C3-C4 178°; O2-C3-C4-C5 -98°; C3-C4-C5-C6 56°; C7-C8-N9-H22 -156°; C3-N12-C13-Cl14 80°,0.000
2,C1-O2-C3-C4 -178°; O2-C3-C4-C5 100°; C3-C4-C5-C6 -50°; C7-C8-N9-H22 -27°; C3-N12-C13-Cl14 -81°,0.000
3,C1-O2-C3-C4 -179°; O2-C3-C4-C5 104°; C3-C4-C5-C6 -53°; C7-C8-N9-H22 27°; C3-N12-C13-Cl14 -78°,0.001
4,C1-O2-C3-C4 179°; O2-C3-C4-C5 -105°; C3-C4-C5-C6 52°; C7-C8-N9-H22 27°; C3-N12-C13-Cl14 77°,0.001
5,C1-O2-C3-C4 -177°; O2-C3-C4-C5 110°; C3-C4-C5-C6 129°; C7-C8-N9-H22 -26°; C3-N12-C13-Cl14 105°,0.055

**CO/C(Cc1ccc(N)cc1)=N\CCl**

conformer,shape,relative energy (eV)
1,C1-O2-C3-C4 -6°; O2-C3-C4-C5 -73°; C3-C4-C5-C6 142°; C7-C8-N9-H22 -27°; C3-N12-C13-Cl14 79°,0.000
2,C1-O2-C3-C4 10°; O2-C3-C4-C5 71°; C3-C4-C5-C6 46°; C7-C8-N9-H22 156°; C3-N12-C13-Cl14 77°,0.020
3,C1-O2-C3-C4 6°; O2-C3-C4-C5 73°; C3-C4-C5-C6 44°; C7-C8-N9-H22 156°; C3-N12-C13-Cl14 -177°,0.035
4,C1-O2-C3-C4 5°; O2-C3-C4-C5 76°; C3-C4-C5-C6 -134°; C7-C8-N9-H22 156°; C3-N12-C13-Cl14 -172°,0.041

**CO/C(Cc1ccc(N)cc1)=N/CF**

conformer,shape,relative energy (eV)
1,C1-O2-C3-C4 178°; O2-C3-C4-C5 -114°; C3-C4-C5-C6 -120°; C7-C8-N9-H22 -156°; C3-N12-C13-F14 47°,0.000
2,C1-O2-C3-C4 -177°; O2-C3-C4-C5 109°; C3-C4-C5-C6 -65°; C7-C8-N9-H22 157°; C3-N12-C13-F14 -46°,0.003
3,C1-O2-C3-C4 -177°; O2-C3-C4-C5 64°; C3-C4-C5-C6 79°; C7-C8-N9-H22 -157°; C3-N12-C13-F14 66°,0.024
4,C1-O2-C3-C4 177°; O2-C3-C4-C5 -69°; C3-C4-C5-C6 122°; C7-C8-N9-H22 -27°; C3-N12-C13-F14 -178°,0.070